Conformers, computed (isolated molecules, atoms numbered as in the SMILES, hydrogens last, ±0.4 kJ/mol)

CC(=O)OC[C@H](O)CC(N)=O:

{"conformer": "1", "shape": "C1-C2-O4-C5 -178°; C2-O4-C5-C6 -98°; O4-C5-C6-O7 -157°; C5-C6-O7-H18 -101°; C5-C6-C8-C9 69°; hydrogen bond O7-H···O11 1.90 Å; hydrogen bond N10-H···O3 2.05 Å", "delta_e_kj_per_mol": 0.00}
{"conformer": "2", "shape": "C1-C2-O4-C5 178°; C2-O4-C5-C6 99°; O4-C5-C6-O7 67°; C5-C6-O7-H18 -180°; C5-C6-C8-C9 -175°; hydrogen bond O7-H···O11 1.98 Å", "delta_e_kj_per_mol": 8.87}

O=C(O)/C=C/C(=O)Cc1ccc([N+](=O)[O-])cc1:

{"conformer": "1", "shape": "O1-C2-O3-H18 0°; O1-C2-C4-C5 0°; C4-C5-C6-O7 0°; C5-C6-C8-C9 -69°; C6-C8-C9-C10 -68°", "delta_e_kj_per_mol": 0.00}
{"conformer": "2", "shape": "O1-C2-O3-H18 0°; O1-C2-C4-C5 -2°; C4-C5-C6-O7 -2°; C5-C6-C8-C9 -69°; C6-C8-C9-C10 -71°", "delta_e_kj_per_mol": 0.09}
{"conformer": "3", "shape": "O1-C2-O3-H18 1°; O1-C2-C4-C5 -1°; C4-C5-C6-O7 175°; C5-C6-C8-C9 79°; C6-C8-C9-C10 52°", "delta_e_kj_per_mol": 1.28}
{"conformer": "4", "shape": "O1-C2-O3-H18 0°; O1-C2-C4-C5 180°; C4-C5-C6-O7 177°; C5-C6-C8-C9 79°; C6-C8-C9-C10 53°", "delta_e_kj_per_mol": 1.59}
{"conformer": "5", "shape": "O1-C2-O3-H18 0°; O1-C2-C4-C5 0°; C4-C5-C6-O7 2°; C5-C6-C8-C9 176°; C6-C8-C9-C10 85°", "delta_e_kj_per_mol": 1.98}

CN(C)COC(=O)/C=C/C(C)(C)C:

{"conformer": "1", "shape": "C1-N2-C4-O5 61°; N2-C4-O5-C6 99°; C4-O5-C6-O7 3°; O5-C6-C8-C9 176°; C8-C9-C10-C11 -2°", "delta_e_kj_per_mol": 0.00}
{"conformer": "2", "shape": "C1-N2-C4-O5 65°; N2-C4-O5-C6 180°; C4-O5-C6-O7 0°; O5-C6-C8-C9 180°; C8-C9-C10-C11 -121°", "delta_e_kj_per_mol": 1.68}
{"conformer": "3", "shape": "C1-N2-C4-O5 67°; N2-C4-O5-C6 -141°; C4-O5-C6-O7 -3°; O5-C6-C8-C9 -179°; C8-C9-C10-C11 1°", "delta_e_kj_per_mol": 3.46}
{"conformer": "4", "shape": "C1-N2-C4-O5 64°; N2-C4-O5-C6 179°; C4-O5-C6-O7 0°; O5-C6-C8-C9 -1°; C8-C9-C10-C11 -121°", "delta_e_kj_per_mol": 3.50}
{"conformer": "5", "shape": "C1-N2-C4-O5 -169°; N2-C4-O5-C6 179°; C4-O5-C6-O7 -2°; O5-C6-C8-C9 -179°; C8-C9-C10-C11 0°", "delta_e_kj_per_mol": 14.05}